Enthalpies of homolysis, calculated (gas phase, 298.15 K, ±0.019 eV)

**OCCNCC(F)(F)F**

bond	radicals formed	enthalpy of homolysis (eV)
C-O	[OH] + [CH2]CNCC(F)(F)F	4.165
C-C	[CH2]O + [CH2]NCC(F)(F)F	3.544
C-N	[CH2]CO + [NH]CC(F)(F)F	3.745
C-N	[NH]CCO + [CH2]C(F)(F)F	3.675
C-C	[CH2]NCCO + F[C](F)F	4.013
C-F	OCCNC[C](F)F + [F]	5.519
O-H	[O]CCNCC(F)(F)F + [H]	4.634
C-H	O[CH]CNCC(F)(F)F + [H]	4.078
C-H	OC[CH]NCC(F)(F)F + [H]	4.004
N-H	OCC[N]CC(F)(F)F + [H]	4.157
C-H	OCCN[CH]C(F)(F)F + [H]	3.992

**OCCNCC1CC1**

bond	radicals formed	enthalpy of homolysis (eV)
C-O	[OH] + [CH2]CNCC1CC1	4.178
C-C	[CH2]O + [CH2]NCC1CC1	3.515
C-N	[CH2]CO + [NH]CC1CC1	3.692
C-N	[NH]CCO + [CH2]C1CC1	3.498
C-C	[CH2]NCCO + [CH]1CC1	3.977
O-H	[O]CCNCC1CC1 + [H]	4.634
C-H	O[CH]CNCC1CC1 + [H]	4.057
C-H	OC[CH]NCC1CC1 + [H]	4.022
N-H	OCC[N]CC1CC1 + [H]	4.106
C-H	OCCN[CH]C1CC1 + [H]	3.987
C-H	OCCNC[C]1CC1 + [H]	4.638
C-H	OCCNCC1[CH]C1 + [H]	4.724

**OCCNCF**

bond	radicals formed	enthalpy of homolysis (eV)
C-O	[OH] + [CH2]CNCF	4.157
C-C	[CH2]O + [CH2]NCF	3.588
C-N	[CH2]CO + [NH]CF	3.812
C-N	[NH]CCO + [CH2]F	3.987
C-F	[CH2]NCCO + [F]	4.868
O-H	[O]CCNCF + [H]	4.604
C-H	O[CH]CNCF + [H]	4.085
C-H	OC[CH]NCF + [H]	4.122
N-H	OCC[N]CF + [H]	4.308
C-H	OCCN[CH]F + [H]	4.329

**OCCNCO**

bond	radicals formed	enthalpy of homolysis (eV)
C-O	[OH] + [CH2]CNCO	4.178
C-C	[CH2]O + [CH2]NCO	3.498
C-N	[CH2]CO + [NH]CO	3.717
C-N	[NH]CCO + [CH2]O	3.675
C-O	[CH2]NCCO + [OH]	3.972
O-H	[O]CCNCO + [H]	4.483
C-H	O[CH]CNCO + [H]	4.075
C-H	OC[CH]NCO + [H]	3.982
N-H	OCC[N]CO + [H]	4.176
C-H	O[CH]NCCO + [H]	4.134
O-H	[O]CNCCO + [H]	4.545

**OCCNCS**

bond	radicals formed	enthalpy of homolysis (eV)
C-O	[OH] + [CH2]CNCS	4.165
C-C	[CH2]O + [CH2]NCS	3.518
C-N	[CH2]CO + [NH]CS	3.721
C-N	[NH]CCO + [CH2]S	3.399
C-S	[CH2]NCCO + [SH]	2.991
O-H	[O]CCNCS + [H]	4.617
C-H	O[CH]CNCS + [H]	4.064
C-H	OC[CH]NCS + [H]	4.056
N-H	OCC[N]CS + [H]	4.200
C-H	OCCN[CH]S + [H]	3.939
S-H	OCCNC[S] + [H]	3.785

**OCCNCc1ccccc1**

bond	radicals formed	enthalpy of homolysis (eV)
C-O	[OH] + [CH2]CNCc1ccccc1	4.160
C-C	[CH2]O + [CH2]NCc1ccccc1	3.515
C-N	[CH2]CO + [NH]Cc1ccccc1	3.699
C-N	[NH]CCO + [CH2]c1ccccc1	3.057
C-C	[CH2]NCCO + [c]1ccccc1	4.121
O-H	[O]CCNCc1ccccc1 + [H]	4.573
C-H	O[CH]CNCc1ccccc1 + [H]	4.048
C-H	OC[CH]NCc1ccccc1 + [H]	3.987
N-H	OCC[N]Cc1ccccc1 + [H]	4.114
C-H	OCCN[CH]c1ccccc1 + [H]	3.523
C-H	OCCNCc1[c]cccc1 + [H]	4.870
C-H	OCCNCc1c[c]ccc1 + [H]	4.880
C-H	OCCNCc1cc[c]cc1 + [H]	4.893